**Calculated conformers (isolated molecules, atoms numbered as in the SMILES, hydrogens last, machine-learned potential, ±0.004 eV)**

**O[C@@H]1C[C@@H](N[C@H]2C[C@H]3c4cnoc4C[C@@H]3CS2)Cc2ccncc21**

conformer: shape | ΔE (eV)
1: H25-O1-C2-C3 166°; C3-C4-N5-C6 -85°; C4-N5-C6-C7 165°; N5 on C6 equatorial; C9 on C8 equatorial; C14 on C15 equatorial | 0.000
2: H25-O1-C2-C3 67°; C3-C4-N5-C6 -62°; C4-N5-C6-C7 178°; N5 on C6 equatorial; C9 on C8 equatorial; C14 on C15 equatorial | 0.000
3: H25-O1-C2-C3 -63°; C3-C4-N5-C6 -62°; C4-N5-C6-C7 177°; N5 on C6 equatorial; C9 on C8 equatorial; C14 on C15 equatorial | 0.046
4: H25-O1-C2-C3 87°; C3-C4-N5-C6 -177°; C4-N5-C6-C7 61°; N5 on C6 equatorial; C9 on C8 equatorial; C14 on C15 equatorial | 0.138

**O[C@@H]1C[C@H](N[C@@H]2C[C@@H]3c4cnoc4C[C@H]3CS2)Cc2ccncc21**

1: H25-O1-C2-C3 63°; C3-C4-N5-C6 72°; C4-N5-C6-C7 -174°; N5 on C6 equatorial; C9 on C8 equatorial; C14 on C15 equatorial; hydrogen bond O1-H···N5 2.09 Å | 0.000
2: H25-O1-C2-C3 61°; C3-C4-N5-C6 77°; C4-N5-C6-C7 -168°; N5 on C6 equatorial; C9 on C8 equatorial; C14 on C15 equatorial; hydrogen bond O1-H···N5 2.06 Å | 0.003
3: H25-O1-C2-C3 66°; C3-C4-N5-C6 76°; C4-N5-C6-C7 -172°; N5 on C6 equatorial; C9 on C8 equatorial; C14 on C15 equatorial | 0.125
4: H25-O1-C2-C3 -67°; C3-C4-N5-C6 69°; C4-N5-C6-C7 -177°; N5 on C6 equatorial; C9 on C8 equatorial; C14 on C15 equatorial | 0.160
5: H25-O1-C2-C3 56°; C3-C4-N5-C6 101°; C4-N5-C6-C7 -65°; N5 on C6 equatorial; C9 on C8 equatorial; C14 on C15 equatorial; hydrogen bond O1-H···N5 2.05 Å | 0.179

**C#CCCN(C=O)Cc1ccncc1**

1: C2-C3-C4-N5 61°; C3-C4-N5-C6 78°; C4-N5-C6-O7 0°; C4-N5-C8-C9 -67°; N5-C8-C9-C10 -39° | 0.000
2: C2-C3-C4-N5 -61°; C3-C4-N5-C6 95°; C4-N5-C6-O7 -174°; C4-N5-C8-C9 77°; N5-C8-C9-C10 53° | 0.000
3: C2-C3-C4-N5 61°; C3-C4-N5-C6 -106°; C4-N5-C6-O7 -177°; C4-N5-C8-C9 76°; N5-C8-C9-C10 64° | 0.023
4: C2-C3-C4-N5 180°; C3-C4-N5-C6 102°; C4-N5-C6-O7 -177°; C4-N5-C8-C9 83°; N5-C8-C9-C10 55° | 0.032
5: C2-C3-C4-N5 -176°; C3-C4-N5-C6 -110°; C4-N5-C6-O7 -175°; C4-N5-C8-C9 75°; N5-C8-C9-C10 69° | 0.039

**CN(C)/C=N/C(=O)CC1CCC1**

1: C1-N2-C4-N5 -178°; C4-N5-C6-O7 9°; N5-C6-C8-C9 -174°; C6-C8-C9-C10 71° | 0.000
2: C1-N2-C4-N5 -180°; C4-N5-C6-O7 6°; N5-C6-C8-C9 68°; C6-C8-C9-C10 171° | 0.013
3: C1-N2-C4-N5 178°; C4-N5-C6-O7 -1°; N5-C6-C8-C9 71°; C6-C8-C9-C10 66° | 0.014
4: C1-N2-C4-N5 -178°; C4-N5-C6-O7 1°; N5-C6-C8-C9 -82°; C6-C8-C9-C10 70° | 0.027

**CCN(C(=O)c1ccccc1CCO)c1ccc(N)cc1**

1: C1-C2-N3-C4 86°; C2-N3-C4-O5 0°; N3-C4-C6-C7 114°; C10-C11-C12-C13 98°; C11-C12-C13-O14 -62° | 0.000
2: C1-C2-N3-C4 79°; C2-N3-C4-O5 2°; N3-C4-C6-C7 57°; C10-C11-C12-C13 -54°; C11-C12-C13-O14 -57° | 0.016
3: C1-C2-N3-C4 76°; C2-N3-C4-O5 3°; N3-C4-C6-C7 55°; C10-C11-C12-C13 -114°; C11-C12-C13-O14 59° | 0.018
4: C1-C2-N3-C4 88°; C2-N3-C4-O5 -1°; N3-C4-C6-C7 114°; C10-C11-C12-C13 98°; C11-C12-C13-O14 179° | 0.032
5: C1-C2-N3-C4 70°; C2-N3-C4-O5 -165°; N3-C4-C6-C7 63°; C10-C11-C12-C13 77°; C11-C12-C13-O14 52°; hydrogen bond O14-H···O5 1.86 Å | 0.048

**CC(=O)NCOCNC(C)=O**

1: C1-C2-N4-C5 178°; C2-N4-C5-O6 97°; N4-C5-O6-C7 -65°; C5-O6-C7-N8 -57°; O6-C7-N8-C9 -91°; hydrogen bond N8-H···O3 2.10 Å | 0.000
2: C1-C2-N4-C5 -169°; C2-N4-C5-O6 81°; N4-C5-O6-C7 -167°; C5-O6-C7-N8 -80°; O6-C7-N8-C9 92° | 0.199
3: C1-C2-N4-C5 178°; C2-N4-C5-O6 98°; N4-C5-O6-C7 -76°; C5-O6-C7-N8 -179°; O6-C7-N8-C9 -78° | 0.208
4: C1-C2-N4-C5 -180°; C2-N4-C5-O6 97°; N4-C5-O6-C7 -77°; C5-O6-C7-N8 180°; O6-C7-N8-C9 -78° | 0.209
5: C1-C2-N4-C5 -176°; C2-N4-C5-O6 94°; N4-C5-O6-C7 -85°; C5-O6-C7-N8 166°; O6-C7-N8-C9 -79° | 0.214